## Calculated conformers (isolated molecules, atoms numbered as in the SMILES, hydrogens last, machine-learned potential, ±0.1 kcal/mol)

### C/C=C/N(C)Cc1ccc(C)cc1

{"conformer": "1", "shape": "C2-C3-N4-C5 -8°; C3-N4-C6-C7 -157°; N4-C6-C7-C8 46°", "relative_energy_kcal_per_mol": 0.00}
{"conformer": "2", "shape": "C2-C3-N4-C5 -6°; C3-N4-C6-C7 86°; N4-C6-C7-C8 -53°", "relative_energy_kcal_per_mol": 0.35}
{"conformer": "3", "shape": "C2-C3-N4-C5 6°; C3-N4-C6-C7 -86°; N4-C6-C7-C8 51°", "relative_energy_kcal_per_mol": 0.37}
{"conformer": "4", "shape": "C2-C3-N4-C5 -8°; C3-N4-C6-C7 -59°; N4-C6-C7-C8 129°", "relative_energy_kcal_per_mol": 0.60}
{"conformer": "5", "shape": "C2-C3-N4-C5 -144°; C3-N4-C6-C7 74°; N4-C6-C7-C8 27°", "relative_energy_kcal_per_mol": 1.05}

### C/C=C\N(C)Cc1ccc(C)cc1

{"conformer": "1", "shape": "C2-C3-N4-C5 166°; C3-N4-C6-C7 157°; N4-C6-C7-C8 -34°", "relative_energy_kcal_per_mol": 0.00}
{"conformer": "2", "shape": "C2-C3-N4-C5 166°; C3-N4-C6-C7 153°; N4-C6-C7-C8 -28°", "relative_energy_kcal_per_mol": 0.03}
{"conformer": "3", "shape": "C2-C3-N4-C5 140°; C3-N4-C6-C7 70°; N4-C6-C7-C8 75°", "relative_energy_kcal_per_mol": 0.43}
{"conformer": "4", "shape": "C2-C3-N4-C5 162°; C3-N4-C6-C7 -68°; N4-C6-C7-C8 84°", "relative_energy_kcal_per_mol": 0.56}
{"conformer": "5", "shape": "C2-C3-N4-C5 0°; C3-N4-C6-C7 -90°; N4-C6-C7-C8 40°", "relative_energy_kcal_per_mol": 0.92}

### CC/C=C\N(C)CB(O)O

{"conformer": "1", "shape": "C1-C2-C3-C4 -149°; C3-C4-N5-C6 1°; C4-N5-C7-B8 -70°; N5-C7-B8-O9 -157°; C7-B8-O9-H23 -177°", "relative_energy_kcal_per_mol": 0.00}
{"conformer": "2", "shape": "C1-C2-C3-C4 -150°; C3-C4-N5-C6 1°; C4-N5-C7-B8 -71°; N5-C7-B8-O9 -156°; C7-B8-O9-H23 3°", "relative_energy_kcal_per_mol": 2.56}

### CC/C=C/N(C)CC(C)(C)C

{"conformer": "1", "shape": "C1-C2-C3-C4 -121°; C3-C4-N5-C6 -10°; C4-N5-C7-C8 -109°; N5-C7-C8-C9 -59°", "relative_energy_kcal_per_mol": 0.00}
{"conformer": "2", "shape": "C1-C2-C3-C4 -114°; C3-C4-N5-C6 10°; C4-N5-C7-C8 111°; N5-C7-C8-C9 -62°", "relative_energy_kcal_per_mol": 0.03}
{"conformer": "3", "shape": "C1-C2-C3-C4 115°; C3-C4-N5-C6 3°; C4-N5-C7-C8 89°; N5-C7-C8-C9 61°", "relative_energy_kcal_per_mol": 0.16}
{"conformer": "4", "shape": "C1-C2-C3-C4 4°; C3-C4-N5-C6 10°; C4-N5-C7-C8 110°; N5-C7-C8-C9 59°", "relative_energy_kcal_per_mol": 0.54}
{"conformer": "5", "shape": "C1-C2-C3-C4 116°; C3-C4-N5-C6 -157°; C4-N5-C7-C8 108°; N5-C7-C8-C9 -62°", "relative_energy_kcal_per_mol": 0.67}